## Conformers (calculated, gas phase, atoms numbered as in the SMILES, hydrogens last, machine-learned potential, ±0.1 kcal/mol)

### FC(F)(F)c1ccc(CSCCCl)cc1

conformer	shape	energy above the lowest (kcal/mol)
1	F1-C2-C5-C6 39°; C7-C8-C9-S10 -70°; C8-C9-S10-C11 -60°; C9-S10-C11-C12 92°; S10-C11-C12-Cl13 180°	0.00
2	F1-C2-C5-C6 -29°; C7-C8-C9-S10 -112°; C8-C9-S10-C11 56°; C9-S10-C11-C12 73°; S10-C11-C12-Cl13 -179°	0.04
3	F1-C2-C5-C6 150°; C7-C8-C9-S10 66°; C8-C9-S10-C11 56°; C9-S10-C11-C12 90°; S10-C11-C12-Cl13 -71°	0.48
4	F1-C2-C5-C6 -153°; C7-C8-C9-S10 -58°; C8-C9-S10-C11 -54°; C9-S10-C11-C12 -63°; S10-C11-C12-Cl13 -61°	1.37
5	F1-C2-C5-C6 -152°; C7-C8-C9-S10 108°; C8-C9-S10-C11 -62°; C9-S10-C11-C12 -178°; S10-C11-C12-Cl13 -180°	1.39

### FC(F)CSC[C@H]1CO1

conformer	shape	energy above the lowest (kcal/mol)
1	F1-C2-C4-S5 174°; C2-C4-S5-C6 84°; C4-S5-C6-C7 73°; S5-C6-C7-C8 -148°	0.00
2	F1-C2-C4-S5 -173°; C2-C4-S5-C6 -78°; C4-S5-C6-C7 -64°; S5-C6-C7-C8 102°	0.24
3	F1-C2-C4-S5 180°; C2-C4-S5-C6 -96°; C4-S5-C6-C7 69°; S5-C6-C7-C8 -149°	0.25
4	F1-C2-C4-S5 -68°; C2-C4-S5-C6 77°; C4-S5-C6-C7 160°; S5-C6-C7-C8 89°	1.61
5	F1-C2-C4-S5 -174°; C2-C4-S5-C6 94°; C4-S5-C6-C7 -69°; S5-C6-C7-C8 100°	1.79

### FC(F)CSCOC(F)(F)F

conformer	shape	energy above the lowest (kcal/mol)
1	F1-C2-C4-S5 68°; C2-C4-S5-C6 -83°; C4-S5-C6-O7 -70°; S5-C6-O7-C8 166°; C6-O7-C8-F9 56°	0.00
2	F1-C2-C4-S5 177°; C2-C4-S5-C6 -89°; C4-S5-C6-O7 69°; S5-C6-O7-C8 179°; C6-O7-C8-F9 60°	0.73
3	F1-C2-C4-S5 -59°; C2-C4-S5-C6 85°; C4-S5-C6-O7 67°; S5-C6-O7-C8 -163°; C6-O7-C8-F9 -56°	0.94
4	F1-C2-C4-S5 61°; C2-C4-S5-C6 146°; C4-S5-C6-O7 -69°; S5-C6-O7-C8 164°; C6-O7-C8-F9 -64°	1.74

### FC(F)CSCS

conformer	shape	energy above the lowest (kcal/mol)
1	F1-C2-C4-S5 -176°; C2-C4-S5-C6 -82°; C4-S5-C6-S7 -61°; S5-C6-S7-H13 -59°	0.00
2	F1-C2-C4-S5 -70°; C2-C4-S5-C6 73°; C4-S5-C6-S7 55°; S5-C6-S7-H13 -91°	0.60
3	F1-C2-C4-S5 59°; C2-C4-S5-C6 82°; C4-S5-C6-S7 59°; S5-C6-S7-H13 58°	1.17
4	F1-C2-C4-S5 -174°; C2-C4-S5-C6 -82°; C4-S5-C6-S7 -69°; S5-C6-S7-H13 153°	1.29
5	F1-C2-C4-S5 -174°; C2-C4-S5-C6 -77°; C4-S5-C6-S7 -169°; S5-C6-S7-H13 65°	1.50

### FC(F)CSCc1cccs1

conformer	shape	energy above the lowest (kcal/mol)
1	F1-C2-C4-S5 -175°; C2-C4-S5-C6 -80°; C4-S5-C6-C7 -54°; S5-C6-C7-C8 110°	0.00
2	F1-C2-C4-S5 -68°; C2-C4-S5-C6 -93°; C4-S5-C6-C7 57°; S5-C6-C7-C8 -105°	1.17
3	F1-C2-C4-S5 -59°; C2-C4-S5-C6 -79°; C4-S5-C6-C7 -50°; S5-C6-C7-C8 115°	1.34
4	F1-C2-C4-S5 -178°; C2-C4-S5-C6 91°; C4-S5-C6-C7 -60°; S5-C6-C7-C8 -67°	1.75
5	F1-C2-C4-S5 68°; C2-C4-S5-C6 74°; C4-S5-C6-C7 52°; S5-C6-C7-C8 -120°	1.76

### FCCSCCF

conformer	shape	energy above the lowest (kcal/mol)
1	F1-C2-C3-S4 -179°; C2-C3-S4-C5 84°; C3-S4-C5-C6 83°; S4-C5-C6-F7 -179°	0.00
2	F1-C2-C3-S4 -70°; C2-C3-S4-C5 82°; C3-S4-C5-C6 81°; S4-C5-C6-F7 -179°	0.12
3	F1-C2-C3-S4 70°; C2-C3-S4-C5 -74°; C3-S4-C5-C6 103°; S4-C5-C6-F7 175°	0.19
4	F1-C2-C3-S4 180°; C2-C3-S4-C5 -76°; C3-S4-C5-C6 -172°; S4-C5-C6-F7 -178°	1.08
5	F1-C2-C3-S4 -179°; C2-C3-S4-C5 98°; C3-S4-C5-C6 -58°; S4-C5-C6-F7 -59°	1.39